Conformers (computed, isolated molecules, atoms numbered as in the SMILES, hydrogens last, machine-learned potential, ±0.4 kJ/mol)

Cc1nncc(S(N)(=O)=O)n1:

conformer	shape	energy above the lowest (kJ/mol)
1	C5-C6-S7-N8 -120°; C6-S7-N8-H16 119°	0.0
2	C5-C6-S7-N8 123°; C6-S7-N8-H16 107°	0.2
3	C5-C6-S7-N8 -124°; C6-S7-N8-H16 118°	1.1
4	C5-C6-S7-N8 1°; C6-S7-N8-H16 -116°	7.4

17
Cc1nncc(S(N)(=O)=O)n1 conformer 1, 0.0 kJ/mol
C 1.973 -2.184 0.209
C 1.365 -0.929 -0.318
N 2.098 -0.200 -1.167
N 1.589 0.922 -1.663
C 0.363 1.284 -1.297
C -0.360 0.495 -0.409
S -2.022 0.945 0.066
N -1.897 1.109 1.677
O -2.850 -0.173 -0.225
O -2.251 2.240 -0.486
N 0.126 -0.618 0.093
H 2.015 -2.144 1.296
H 2.971 -2.314 -0.194
H 1.350 -3.034 -0.063
H -0.032 2.198 -1.712
H -2.111 2.041 1.996
H -2.328 0.361 2.198

17
Cc1nncc(S(N)(=O)=O)n1 conformer 2, 0.2 kJ/mol
C 0.429 2.651 1.210
C 0.740 1.455 0.375
N 1.967 1.381 -0.154
N 2.277 0.345 -0.924
C 1.357 -0.590 -1.141
C 0.098 -0.474 -0.563
S -1.163 -1.701 -0.868
N -1.540 -2.199 0.632
O -0.512 -2.781 -1.533
O -2.276 -1.013 -1.425
N -0.231 0.546 0.199
H -0.191 3.341 0.638
H -0.133 2.353 2.091
H 1.346 3.155 1.496
H 1.632 -1.424 -1.768
H -2.433 -1.864 0.959
H -1.365 -3.181 0.776

17
Cc1nncc(S(N)(=O)=O)n1 conformer 3, 1.1 kJ/mol
C -0.480 0.664 2.834
C -0.668 -0.034 1.528
N -1.488 -1.096 1.532
N -1.703 -1.751 0.403
C -1.092 -1.334 -0.707
C -0.247 -0.235 -0.662
S 0.546 0.365 -2.143
N 2.120 0.336 -1.743
O 0.135 1.716 -2.309
O 0.329 -0.634 -3.137
N -0.022 0.433 0.453
H 0.223 1.482 2.720
H -1.436 1.049 3.184
H -0.117 -0.038 3.581
H -1.280 -1.884 -1.615
H 2.661 -0.289 -2.319
H 2.519 1.250 -1.599

17
Cc1nncc(S(N)(=O)=O)n1 conformer 4, 7.4 kJ/mol
C -2.788 0.088 1.498
C -1.662 0.425 0.582
N -1.808 1.496 -0.207
N -0.821 1.827 -1.030
C 0.281 1.084 -1.047
C 0.389 -0.022 -0.209
S 1.816 -1.097 -0.138
N 2.823 -0.417 -1.234
O 2.388 -0.932 1.154
O 1.404 -2.362 -0.642
N -0.577 -0.365 0.614
H -3.082 -0.950 1.353
H -2.461 0.194 2.531
H -3.630 0.746 1.313
H 1.063 1.380 -1.727
H 3.005 -1.039 -2.009
H 3.660 -0.056 -0.801

C1CC[C@H]2[C@H](C1)[C@H]1CCCO[C@H]21:

conformer	shape	energy above the lowest (kJ/mol)
1	C12 on C4 equatorial; C7 on C5 equatorial; C5 on C7 equatorial; C4 on C12 equatorial	0.0
2	differs in other angles	17.8

C1CC[C@H]2[C@H](C1)[C@@H]1CCCO[C@H]21:

conformer	shape	energy above the lowest (kJ/mol)
1	differs in other angles	0.0
2	differs in other angles	6.3
3	differs in other angles	16.4
4	differs in other angles	27.0

O/N=C/c1ccncc1Cc1nnno1:

conformer	shape	energy above the lowest (kJ/mol)
1	H16-O1-N2-C3 177°; N2-C3-C4-C5 177°; C8-C9-C10-C11 -111°; C9-C10-C11-N12 21°	0.0
2	H16-O1-N2-C3 178°; N2-C3-C4-C5 175°; C8-C9-C10-C11 -113°; C9-C10-C11-N12 -162°	1.9
3	H16-O1-N2-C3 180°; N2-C3-C4-C5 -11°; C8-C9-C10-C11 -93°; C9-C10-C11-N12 105°	9.1
4	H16-O1-N2-C3 180°; N2-C3-C4-C5 175°; C8-C9-C10-C11 9°; C9-C10-C11-N12 -105°	9.2

C=C[C@H]1CC[C@H]1CN:

conformer	shape	energy above the lowest (kJ/mol)
1	C1-C2-C3-C4 137°; C5-C6-C7-N8 171°; C6-C7-N8-H20 -60°	0.0
2	C1-C2-C3-C4 129°; C5-C6-C7-N8 176°; C6-C7-N8-H20 -54°	0.9
3	C1-C2-C3-C4 -3°; C5-C6-C7-N8 176°; C6-C7-N8-H20 54°	1.1
4	C1-C2-C3-C4 3°; C5-C6-C7-N8 177°; C6-C7-N8-H20 -59°	4.9
5	C1-C2-C3-C4 119°; C5-C6-C7-N8 175°; C6-C7-N8-H20 178°	6.3

C=C[C@H]1CC[C@@H]1CN:

conformer	shape	energy above the lowest (kJ/mol)
1	C1-C2-C3-C4 127°; C5-C6-C7-N8 -172°; C6-C7-N8-H20 -63°	0.0
2	C1-C2-C3-C4 131°; C5-C6-C7-N8 68°; C6-C7-N8-H20 -56°	1.2
3	C1-C2-C3-C4 -112°; C5-C6-C7-N8 -172°; C6-C7-N8-H20 -63°	3.2
4	C1-C2-C3-C4 130°; C5-C6-C7-N8 -168°; C6-C7-N8-H20 -177°	5.1
5	C1-C2-C3-C4 -53°; C5-C6-C7-N8 67°; C6-C7-N8-H20 66°	10.6